Bond dissociation enthalpy by substituent, computed (isolated molecules, 298.15 K, ±1.9 kJ/mol):

| substituent | molecule | product | bond dissociation enthalpy (kJ/mol) |
| --- | --- | --- | --- |
| isopropyl | CC(C)CC(N)CBr | CC(C)C[C](N)CBr + [H] | 347.5 |
| methylthio | CSCC(N)CBr | CSC[C](N)CBr + [H] | 349.7 |
| ethyl | CCCC(N)CBr | CCC[C](N)CBr + [H] | 352.0 |
| carbamoyl | NC(=O)CC(N)CBr | N[C](CBr)CC(N)=O + [H] | 352.1 |
| methoxycarbonyl | COC(=O)CC(N)CBr | COC(=O)C[C](N)CBr + [H] | 352.3 |
| phenyl | NC(CBr)Cc1ccccc1 | N[C](CBr)Cc1ccccc1 + [H] | 352.8 |
| methoxy | COCC(N)CBr | COC[C](N)CBr + [H] | 354.7 |
| vinyl | C=CCC(N)CBr | C=CC[C](N)CBr + [H] | 355.7 |
| bromo | NC(CBr)CBr | N[C](CBr)CBr + [H] | 357.5 |
| acetoxy | CC(=O)OCC(N)CBr | CC(=O)OC[C](N)CBr + [H] | 359.2 |
| fluoro | NC(CF)CBr | N[C](CF)CBr + [H] | 361.2 |
| cyano | N#CCC(N)CBr | N#CC[C](N)CBr + [H] | 363.1 |

| substituent | molecule | product | bond dissociation enthalpy (kJ/mol) |
| --- | --- | --- | --- |
| dimethylamino | CN(C)CC(=O)SCO | CN(C)CC(=O)[S] + [CH2]O | 302.8 |
| mercapto | O=C(CS)SCO | O=C([S])CS + [CH2]O | 305.5 |
| H | CC(=O)SCO | CC(=O)[S] + [CH2]O | 319.4 |
| oxiranyl | O=C(CC1CO1)SCO | O=C([S])CC1CO1 + [CH2]O | 320.0 |
| fluoromethyl | O=C(CCF)SCO | O=C([S])CCF + [CH2]O | 321.3 |
| 4-cyanophenyl | N#Cc1ccc(CC(=O)SCO)cc1 | N#Cc1ccc(CC(=O)[S])cc1 + [CH2]O | 322.1 |
| 4-nitrophenyl | O=C(Cc1ccc([N+](=O)[O-])cc1)SCO | O=C([S])Cc1ccc([N+](=O)[O-])cc1 + [CH2]O | 322.3 |